Calculated positions (Å), a molecule relaxed and distorted. Atoms in the order of the SMILES, hydrogens last

Clc1ccc([C@@H]2CCC=C[C@@H]2C2CC2)cc1

0.724 eV higher:
Cl1: at (1.484, 2.280, -4.795)
C2: at (1.290, 1.699, -3.182)
C3: at (1.463, 0.306, -2.972)
C4: at (1.253, -0.121, -1.622)
C5: at (0.948, 0.704, -0.591)
C6: at (0.675, 0.255, 0.763)
C7: at (1.467, -1.063, 1.184)
C8: at (1.351, -1.275, 2.654)
C9: at (-0.056, -1.153, 3.166)
C10: at (-1.033, -0.567, 2.418)
C11: at (-0.779, 0.009, 1.085)
C12: at (-1.537, -0.847, 0.047)
C13: at (-2.070, -0.198, -1.198)
C14: at (-3.017, -0.681, -0.146)
C15: at (0.807, 2.105, -0.901)
C16: at (0.977, 2.587, -2.190)
H17: at (1.679, -0.318, -3.747)
H18: at (1.404, -1.202, -1.507)
H19: at (1.011, 1.007, 1.479)
H20: at (1.058, -1.923, 0.658)
H21: at (2.479, -0.951, 0.920)
H22: at (1.989, -0.561, 3.221)
H23: at (1.649, -2.240, 2.960)
H24: at (-0.345, -1.545, 4.124)
H25: at (-2.023, -0.515, 2.831)
H26: at (-1.324, 1.043, 1.068)
H27: at (-1.137, -1.818, -0.077)
H28: at (-1.982, 0.848, -1.354)
H29: at (-2.072, -0.760, -2.149)
H30: at (-3.596, -1.568, -0.287)
H31: at (-3.511, 0.073, 0.446)
H32: at (0.540, 2.761, -0.074)
H33: at (0.842, 3.658, -2.390)

Relaxed:
Cl1: at (1.474, 2.287, -4.807)
C2: at (1.276, 1.688, -3.192)
C3: at (1.443, 0.334, -2.939)
C4: at (1.275, -0.140, -1.642)
C5: at (0.945, 0.719, -0.596)
C6: at (0.686, 0.228, 0.806)
C7: at (1.458, -1.033, 1.189)
C8: at (1.343, -1.274, 2.690)
C9: at (-0.074, -1.132, 3.165)
C10: at (-1.037, -0.558, 2.441)
C11: at (-0.823, 0.023, 1.069)
C12: at (-1.522, -0.829, 0.030)
C13: at (-2.081, -0.203, -1.213)
C14: at (-3.011, -0.685, -0.133)
C15: at (0.802, 2.078, -0.881)
C16: at (0.960, 2.571, -2.169)
H17: at (1.695, -0.336, -3.747)
H18: at (1.399, -1.197, -1.455)
H19: at (1.009, 1.020, 1.490)
H20: at (1.051, -1.896, 0.657)
H21: at (2.504, -0.937, 0.896)
H22: at (1.980, -0.566, 3.229)
H23: at (1.716, -2.268, 2.943)
H24: at (-0.313, -1.523, 4.147)
H25: at (-2.046, -0.519, 2.831)
H26: at (-1.300, 1.010, 1.035)
H27: at (-1.138, -1.836, -0.069)
H28: at (-1.952, 0.863, -1.331)
H29: at (-2.031, -0.768, -2.132)
H30: at (-3.594, -1.572, -0.319)
H31: at (-3.503, 0.064, 0.472)
H32: at (0.555, 2.763, -0.080)
H33: at (0.847, 3.624, -2.382)